## Geometry and vibrations of CC(=O)[C@H]1SCC[C@H]([C@H](O)[Si](C)(C)CN(C)C)S1, C12H25NO2S2Si (computed, gas phase, Å, at the energy minimum)

43
C12H25NO2S2Si
H -0.229 -0.354 -0.869
H 2.139 -1.539 -2.357
H 0.696 1.361 3.383
C 1.670 -0.373 0.184
C -0.939 -2.934 -1.769
H 3.802 2.065 1.224
C 0.312 -1.034 -3.393
H 1.687 3.598 -0.891
H -2.445 0.271 0.873
H -2.523 -0.076 2.609
S 0.282 -2.631 -0.454
N -0.742 0.809 1.962
C -2.187 0.644 1.864
H -0.458 2.803 1.260
S -0.366 -2.710 -3.458
C -0.385 1.263 3.299
H 2.745 2.377 -1.586
H 2.684 -0.689 -0.078
C -3.143 -2.845 -0.470
H -3.820 -2.128 -0.015
C 0.710 -0.912 -0.885
H 1.748 0.181 -2.402
Si 1.545 1.512 0.415
H -0.843 1.609 0.041
H -1.162 -3.998 -1.687
C 1.764 2.537 -1.135
H 1.006 2.316 -1.887
H -0.509 -0.325 -3.312
H 0.540 -0.591 1.747
C 1.323 -0.819 -2.277
H 2.597 3.025 2.077
H 0.787 -0.908 -4.366
H -2.619 -3.414 0.295
H 2.852 1.326 2.511
O -2.328 -0.980 -1.716
H -2.716 1.594 2.031
C -0.256 1.764 0.952
H -0.724 0.537 4.035
C -2.167 -2.131 -1.368
H -3.720 -3.546 -1.077
C 2.812 2.031 1.682
H -0.841 2.237 3.528
O 1.418 -0.928 1.480

Vibrational wavenumbers, cm⁻¹: 22, 32, 56, 64, 71, 95, 110, 124, 134, 146, 155, 167, 169, 186, 198, 206, 218, 227, 232, 247, 263, 271, 287, 293, 322, 343, 378, 388, 399, 413, 449, 467, 529, 564, 585, 640, 664, 681, 698, 703, 716, 722, 751, 766, 797, 801, 833, 858, 862, 873, 875, 891, 950, 980, 1017, 1041, 1047, 1055, 1068, 1080, 1090, 1123, 1152, 1158, 1165, 1188, 1194, 1202, 1236, 1274, 1279, 1286, 1292, 1293, 1299, 1308, 1333, 1336, 1357, 1388, 1390, 1444, 1455, 1460, 1464, 1467, 1470, 1471, 1475, 1478, 1482, 1487, 1494, 1503, 1504, 1512, 1517, 1755, 2932, 2958, 2962, 3024, 3029, 3029, 3030, 3039, 3042, 3049, 3062, 3075, 3079, 3082, 3088, 3102, 3106, 3112, 3121, 3121, 3122, 3127, 3137, 3161, 3474
Zero-point energy: 951 kJ/mol
Entropy at 298.15 K (vibrations below 60 cm^-1 counted as 60): 658.5 J/(mol K)
Rotational constants (GHz): 0.467, 0.236, 0.195